## Reaction energies (calculated, gas phase, 298.15 K, ±0.8 kcal/mol)

reaction	type	ΔH (kcal/mol)	ΔG (kcal/mol)	log10 K
N#CCC(=O)Nc1ccccc1 + O[N+](=O)[O-] = N#CCC(=O)Nc1ccccc1[N+](=O)[O-] + O	nitration of the aromatic ring with nitric acid	-28.0	-26.0	19.1
N#CCC(=O)Nc1ccccc1 + ClCl = N#CCC(=O)Nc1cccc(Cl)c1 + Cl	chlorination of the aromatic ring	-29.0	-28.3	20.8
N#CCC(=O)Nc1ccccc1 + O = N#CCC(=O)O + Nc1ccccc1	hydrolysis of the C(=O)-N bond	5.5	3.8	-2.8
N#CCC(=O)Nc1ccccc1 + O[N+](=O)[O-] = N#CCC(=O)Nc1cccc([N+](=O)[O-])c1 + O	nitration of the aromatic ring with nitric acid	-29.5	-28.0	20.5
N#Cc1cccc(NC(=O)CBr)c1 + N = N#Cc1cccc(NC(=O)CN)c1 + Br	exchange of bromine for amino	0.4	1.0	-0.7
N#Cc1cccc(NC(=O)CBr)c1 + ClCl = N#Cc1ccc(Cl)c(NC(=O)CBr)c1 + Cl	chlorination of the aromatic ring	-29.1	-28.4	20.8
N#Cc1cccc(NC(=O)CBr)c1 + C = C#N + Cc1cccc(NC(=O)CBr)c1	exchange of groups with methane	8.0	6.9	-5.0
N#Cc1cccc(NC(=O)CBr)c1 + O = NC(=O)c1cccc(NC(=O)CBr)c1	addition of water to the C≡N bond	-18.7	-7.3	5.4
N#Cc1cccc(NC(=O)CC(N)=O)c1 + C = CC(=O)Nc1cccc(C#N)c1 + CC(N)=O	exchange of groups with methane	5.3	0.8	-0.6
N#Cc1cccc(NC(=O)CC(N)=O)c1 + ClCl = N#Cc1ccc(Cl)c(NC(=O)CC(N)=O)c1 + Cl	chlorination of the aromatic ring	-28.5	-27.8	20.3
N#Cc1cccc(NC(=O)CC(N)=O)c1 + ClCl = N#Cc1cc(Cl)cc(NC(=O)CC(N)=O)c1 + Cl	chlorination of the aromatic ring	-28.3	-27.6	20.2
N#Cc1cccc(NC(=O)CC(N)=O)c1 + O = NC(=O)CC(=O)Nc1cccc(C(N)=O)c1	addition of water to the C≡N bond	-19.6	-6.8	5.0
N#Cc1cccc(NC(=O)CC2CC2)c1 + ClCl = N#Cc1cccc(NC(=O)CC2CC2)c1Cl + Cl	chlorination of the aromatic ring	-28.5	-27.5	20.2
N#Cc1cccc(NC(=O)CC2CC2)c1 + ClCl = N#Cc1cccc(NC(=O)CC2CC2Cl)c1 + Cl	chlorination of a saturated carbon	-28.6	-27.4	20.1
N#Cc1cccc(NC(=O)CC2CC2)c1 + ClCl = N#Cc1ccc(Cl)c(NC(=O)CC2CC2)c1 + Cl	chlorination of the aromatic ring	-29.6	-28.8	21.1
N#Cc1cccc(NC(=O)CC2CC2)c1 + C = CC(=O)Nc1cccc(C#N)c1 + CC1CC1	exchange of groups with methane	3.9	0.9	-0.6
N#Cc1cccc(NC(=O)CCO)c1 = C=CC(=O)Nc1cccc(C#N)c1 + O	loss of water	10.4	-1.0	0.7
N#Cc1cccc(NC(=O)CCO)c1 + ClCl = N#Cc1cccc(NC(=O)CC(O)Cl)c1 + Cl	chlorination of a saturated carbon	-34.0	-32.5	23.8
N#Cc1cccc(NC(=O)CCO)c1 + ClCl = N#Cc1cc(Cl)cc(NC(=O)CCO)c1 + Cl	chlorination of the aromatic ring	-28.2	-27.6	20.2
N#Cc1cccc(NC(=O)CCO)c1 + O[N+](=O)[O-] = N#Cc1cc(NC(=O)CCO)ccc1[N+](=O)[O-] + O	nitration of the aromatic ring with nitric acid	-24.2	-22.4	16.4
N#Cc1cccc(NC(=O)CCl)c1 + O[N+](=O)[O-] = N#Cc1cccc(NC(=O)CCl)c1[N+](=O)[O-] + O	nitration of the aromatic ring with nitric acid	-22.2	-20.3	14.9
N#Cc1cccc(NC(=O)CCl)c1 + O[N+](=O)[O-] = N#Cc1cc(NC(=O)CCl)ccc1[N+](=O)[O-] + O	nitration of the aromatic ring with nitric acid	-23.7	-22.1	16.2
N#Cc1cccc(NC(=O)CCl)c1 + ClCl = N#Cc1cc(Cl)cc(NC(=O)CCl)c1 + Cl	chlorination of the aromatic ring	-27.9	-27.3	20.0
N#Cc1cccc(NC(=O)CCl)c1 + O = NC(=O)c1cccc(NC(=O)CCl)c1	addition of water to the C≡N bond	-18.6	-7.2	5.3
N#Cc1cccc(NC(=O)CO)c1 + C = CC(=O)Nc1cccc(C#N)c1 + CO	exchange of groups with methane	6.3	4.1	-3.0
N#Cc1cccc(NC(=O)CO)c1 + O = N#Cc1cccc(N)c1 + O=C(O)CO	hydrolysis of the C(=O)-N bond	2.1	1.1	-0.8
N#Cc1cccc(NC(=O)CO)c1 + ClCl = N#Cc1cccc(NC(=O)C(O)Cl)c1 + Cl	chlorination of a saturated carbon	-30.9	-29.4	21.5
N#Cc1cccc(NC(=O)CO)c1 + O[N+](=O)[O-] = N#Cc1ccc([N+](=O)[O-])c(NC(=O)CO)c1 + O	nitration of the aromatic ring with nitric acid	-26.9	-24.8	18.2
N#Cc1cccc(NC(=O)CS)c1 + C = CCS + N#Cc1cccc(NC=O)c1	exchange of groups with methane	9.1	6.8	-5.0
N#Cc1cccc(NC(=O)CS)c1 + O[N+](=O)[O-] = N#Cc1cccc(NC(=O)CS)c1[N+](=O)[O-] + O	nitration of the aromatic ring with nitric acid	-21.3	-19.4	14.2
N#Cc1cccc(NC(=O)CS)c1 + C = CC(=O)Nc1cccc(C#N)c1 + CS	exchange of groups with methane	3.6	0.7	-0.5
N#Cc1cccc(NC(=O)CS)c1 + ClCl = N#Cc1cccc(NC(=O)C(S)Cl)c1 + Cl	chlorination of a saturated carbon	-24.2	-23.4	17.1
N#Cc1cccc(NC(=O)C[N+](=O)[O-])c1 + ClCl = N#Cc1cc(NC(=O)C[N+](=O)[O-])ccc1Cl + Cl	chlorination of the aromatic ring	-26.8	-26.1	19.1
N#Cc1cccc(NC(=O)C[N+](=O)[O-])c1 + C = C#N + Cc1cccc(NC(=O)C[N+](=O)[O-])c1	exchange of groups with methane	7.7	6.6	-4.8
N#Cc1cccc(NC(=O)C[N+](=O)[O-])c1 + O = N#Cc1cccc(N)c1 + O=C(O)C[N+](=O)[O-]	hydrolysis of the C(=O)-N bond	4.1	1.8	-1.3
N#Cc1cccc(NC(=O)C[N+](=O)[O-])c1 + 3 [H][H] = N#Cc1cccc(NC(=O)CN)c1 + 2 O	reduction of the nitro group with hydrogen	-110.0	-106.9	78.3
N#Cc1cccc(NC(=O)Cc2ccccc2)c1 + O[N+](=O)[O-] = N#Cc1cc(NC(=O)Cc2ccccc2)cc([N+](=O)[O-])c1 + O	nitration of the aromatic ring with nitric acid	-27.9	-26.3	19.3
N#Cc1cccc(NC(=O)Cc2ccccc2)c1 + ClCl = N#Cc1cccc(NC(=O)Cc2ccc(Cl)cc2)c1 + Cl	chlorination of the aromatic ring	-28.7	-27.9	20.4
N#Cc1cccc(NC(=O)Cc2ccccc2)c1 + O = N#Cc1cccc(N)c1 + O=C(O)Cc1ccccc1	hydrolysis of the C(=O)-N bond	3.8	1.4	-1.0
N#Cc1cccc(NC(=O)Cc2ccccc2)c1 + O = NC(=O)c1cccc(NC(=O)Cc2ccccc2)c1	addition of water to the C≡N bond	-18.3	-6.9	5.0
NC(=O)CC(=O)Nc1cccc(Br)c1 + Cl = NC(=O)CC(=O)Nc1cccc(Cl)c1 + Br	exchange of bromine for chlorine	1.0	1.0	-0.7
NC(=O)CC(=O)Nc1cccc(Br)c1 + O = N + O=C(O)CC(=O)Nc1cccc(Br)c1	hydrolysis of the C(=O)-N bond	2.9	2.9	-2.2
NC(=O)CC(=O)Nc1cccc(Br)c1 + O = NC(=O)CC(=O)O + Nc1cccc(Br)c1	hydrolysis of the C(=O)-N bond	3.9	1.9	-1.4
NC(=O)CC(=O)Nc1cccc(Br)c1 + ClCl = NC(=O)C(Cl)C(=O)Nc1cccc(Br)c1 + Cl	chlorination of a saturated carbon	-23.7	-22.5	16.5
NC(=O)CC(=O)Nc1cccc(C(=O)O)c1 + O[N+](=O)[O-] = NC(=O)CC(=O)Nc1cccc(C(=O)O)c1[N+](=O)[O-] + O	nitration of the aromatic ring with nitric acid	-20.5	-18.3	13.4
NC(=O)CC(=O)Nc1cccc(C(=O)O)c1 + CO = COC(=O)c1cccc(NC(=O)CC(N)=O)c1 + O	esterification with methanol	-4.9	-3.6	2.7
NC(=O)CC(=O)Nc1cccc(C(=O)O)c1 + C = CCC(=O)Nc1cccc(C(=O)O)c1 + NC=O	exchange of groups with methane	10.5	7.4	-5.4
NC(=O)CC(=O)Nc1cccc(C(=O)O)c1 + ClCl = NC(=O)CC(=O)Nc1ccc(Cl)c(C(=O)O)c1 + Cl	chlorination of the aromatic ring	-23.7	-23.1	16.9